Reaction enthalpies from bond strengths (computed, isolated molecules, 298.15 K, bond dissociation enthalpies in kcal/mol, machine-learned potential, ±0.5 kcal/mol)

C=C(C=CC=O)[N+](=O)[O-] + N (ammonia) → C=C(C=CC(N)=O)[N+](=O)[O-] + [H][H] (hydrogen); broken C-H in C=C(C=CC=O)[N+](=O)[O-] 91.1, N-H in N (ammonia) 107.2; formed C-N in C=C(C=CC(N)=O)[N+](=O)[O-] 99.7, H-H in [H][H] (hydrogen) 104.1; ΔH 198.3 - 203.8 = -5.5 kcal/mol